Computed conformers (isolated molecules, atoms numbered as in the SMILES, hydrogens last, ±0.004 eV)

F[C@@H](S)CC(F)(F)F:

{"conformer": "1", "shape": "F1-C2-S3-H10 73°; F1-C2-C4-C5 63°; C2-C4-C5-F6 -70°", "energy_above_the_lowest_ev": 0.000}
{"conformer": "2", "shape": "F1-C2-S3-H10 -69°; F1-C2-C4-C5 67°; C2-C4-C5-F6 -67°", "energy_above_the_lowest_ev": 0.003}
{"conformer": "3", "shape": "F1-C2-S3-H10 -71°; F1-C2-C4-C5 163°; C2-C4-C5-F6 -50°", "energy_above_the_lowest_ev": 0.028}
{"conformer": "4", "shape": "F1-C2-S3-H10 79°; F1-C2-C4-C5 170°; C2-C4-C5-F6 -46°", "energy_above_the_lowest_ev": 0.031}
{"conformer": "5", "shape": "F1-C2-S3-H10 74°; F1-C2-C4-C5 -57°; C2-C4-C5-F6 -179°", "energy_above_the_lowest_ev": 0.082}

F[C@@H](S)COc1ccccc1:

{"conformer": "1", "shape": "F1-C2-S3-H13 79°; F1-C2-C4-O5 -69°; C2-C4-O5-C6 -179°; C4-O5-C6-C7 1°", "energy_above_the_lowest_ev": 0.000}
{"conformer": "2", "shape": "F1-C2-S3-H13 72°; F1-C2-C4-O5 64°; C2-C4-O5-C6 178°; C4-O5-C6-C7 1°", "energy_above_the_lowest_ev": 0.019}
{"conformer": "3", "shape": "F1-C2-S3-H13 82°; F1-C2-C4-O5 -76°; C2-C4-O5-C6 102°; C4-O5-C6-C7 -23°", "energy_above_the_lowest_ev": 0.042}
{"conformer": "4", "shape": "F1-C2-S3-H13 -75°; F1-C2-C4-O5 65°; C2-C4-O5-C6 -178°; C4-O5-C6-C7 -2°", "energy_above_the_lowest_ev": 0.044}
{"conformer": "5", "shape": "F1-C2-S3-H13 74°; F1-C2-C4-O5 170°; C2-C4-O5-C6 180°; C4-O5-C6-C7 -1°", "energy_above_the_lowest_ev": 0.046}

F[C@@H](S)Cc1ccc(C(F)(F)F)cc1:

{"conformer": "1", "shape": "F1-C2-S3-H16 76°; F1-C2-C4-C5 -67°; C2-C4-C5-C6 73°; C7-C8-C9-F10 -33°", "energy_above_the_lowest_ev": 0.000}
{"conformer": "2", "shape": "F1-C2-S3-H16 76°; F1-C2-C4-C5 -67°; C2-C4-C5-C6 -106°; C7-C8-C9-F10 87°", "energy_above_the_lowest_ev": 0.001}
{"conformer": "3", "shape": "F1-C2-S3-H16 -78°; F1-C2-C4-C5 -70°; C2-C4-C5-C6 75°; C7-C8-C9-F10 84°", "energy_above_the_lowest_ev": 0.026}
{"conformer": "4", "shape": "F1-C2-S3-H16 77°; F1-C2-C4-C5 62°; C2-C4-C5-C6 98°; C7-C8-C9-F10 153°", "energy_above_the_lowest_ev": 0.032}
{"conformer": "5", "shape": "F1-C2-S3-H16 -72°; F1-C2-C4-C5 168°; C2-C4-C5-C6 100°; C7-C8-C9-F10 38°", "energy_above_the_lowest_ev": 0.038}

F[C@@H](S)Cc1ccncc1:

{"conformer": "1", "shape": "F1-C2-S3-H12 76°; F1-C2-C4-C5 -68°; C2-C4-C5-C6 -107°", "energy_above_the_lowest_ev": 0.000}
{"conformer": "2", "shape": "F1-C2-S3-H12 -78°; F1-C2-C4-C5 -70°; C2-C4-C5-C6 75°", "energy_above_the_lowest_ev": 0.030}
{"conformer": "3", "shape": "F1-C2-S3-H12 -70°; F1-C2-C4-C5 61°; C2-C4-C5-C6 -84°", "energy_above_the_lowest_ev": 0.030}
{"conformer": "4", "shape": "F1-C2-S3-H12 -74°; F1-C2-C4-C5 166°; C2-C4-C5-C6 -78°", "energy_above_the_lowest_ev": 0.034}
{"conformer": "5", "shape": "F1-C2-S3-H12 -175°; F1-C2-C4-C5 174°; C2-C4-C5-C6 103°", "energy_above_the_lowest_ev": 0.109}

F[C@@H]([SiH3])COC(F)(F)F:

{"conformer": "1", "shape": "F1-C2-C4-O5 -77°; C2-C4-O5-C6 179°; C4-O5-C6-F7 179°", "energy_above_the_lowest_ev": 0.000}
{"conformer": "2", "shape": "F1-C2-C4-O5 70°; C2-C4-O5-C6 -174°; C4-O5-C6-F7 -59°", "energy_above_the_lowest_ev": 0.019}
{"conformer": "3", "shape": "F1-C2-C4-O5 66°; C2-C4-O5-C6 101°; C4-O5-C6-F7 -176°", "energy_above_the_lowest_ev": 0.046}
{"conformer": "4", "shape": "F1-C2-C4-O5 81°; C2-C4-O5-C6 -71°; C4-O5-C6-F7 -162°", "energy_above_the_lowest_ev": 0.098}

FC[C@@H](F)CC(F)(F)F:

{"conformer": "1", "shape": "F1-C2-C3-F4 -70°; C2-C3-C5-C6 71°; C3-C5-C6-F7 173°", "energy_above_the_lowest_ev": 0.000}
{"conformer": "2", "shape": "F1-C2-C3-F4 -72°; C2-C3-C5-C6 168°; C3-C5-C6-F7 64°", "energy_above_the_lowest_ev": 0.011}
{"conformer": "3", "shape": "F1-C2-C3-F4 68°; C2-C3-C5-C6 84°; C3-C5-C6-F7 58°", "energy_above_the_lowest_ev": 0.037}
{"conformer": "4", "shape": "F1-C2-C3-F4 66°; C2-C3-C5-C6 171°; C3-C5-C6-F7 65°", "energy_above_the_lowest_ev": 0.051}
{"conformer": "5", "shape": "F1-C2-C3-F4 159°; C2-C3-C5-C6 64°; C3-C5-C6-F7 -73°", "energy_above_the_lowest_ev": 0.113}